## Conformers (calculated, gas phase, atoms numbered as in the SMILES, hydrogens last, ±0.4 kJ/mol)

### OCC[C@H]1CC[C@@H]1c1ccccc1

conformer	shape	ΔE (kJ/mol)
1	H14-O1-C2-C3 81°; O1-C2-C3-C4 -56°; C2-C3-C4-C5 -165°; C6-C7-C8-C9 -54°	0.0
2	H14-O1-C2-C3 -178°; O1-C2-C3-C4 -180°; C2-C3-C4-C5 -174°; C6-C7-C8-C9 -54°	6.0
3	H14-O1-C2-C3 -65°; O1-C2-C3-C4 -62°; C2-C3-C4-C5 -177°; C6-C7-C8-C9 -108°	6.1
4	H14-O1-C2-C3 -60°; O1-C2-C3-C4 -177°; C2-C3-C4-C5 69°; C6-C7-C8-C9 -49°	7.6
5	H14-O1-C2-C3 180°; O1-C2-C3-C4 -178°; C2-C3-C4-C5 69°; C6-C7-C8-C9 132°	8.0

### S[C@H]1CC[C@H]1C1CC1

conformer	shape	ΔE (kJ/mol)
1	H9-S1-C2-C3 -55°; C4-C5-C6-C7 22°	0.0
2	H9-S1-C2-C3 -60°; C4-C5-C6-C7 -98°	0.5
3	H9-S1-C2-C3 -163°; C4-C5-C6-C7 -168°	0.9
4	H9-S1-C2-C3 65°; C4-C5-C6-C7 -165°	3.5
5	H9-S1-C2-C3 179°; C4-C5-C6-C7 -94°	3.7

### S[C@H]1CC[C@@H]1C1CC1

conformer	shape	ΔE (kJ/mol)
1	H9-S1-C2-C3 -53°; C4-C5-C6-C7 95°	0.0
2	H9-S1-C2-C3 78°; C4-C5-C6-C7 94°	2.6
3	H9-S1-C2-C3 174°; C4-C5-C6-C7 34°	3.9
4	H9-S1-C2-C3 179°; C4-C5-C6-C7 -66°	5.7
5	H9-S1-C2-C3 70°; C4-C5-C6-C7 96°	9.4

### S[C@H]1CC[C@H]1Cc1ccccc1

conformer	shape	ΔE (kJ/mol)
1	H13-S1-C2-C3 -50°; C4-C5-C6-C7 -74°; C5-C6-C7-C8 -74°	0.0
2	H13-S1-C2-C3 -169°; C4-C5-C6-C7 -67°; C5-C6-C7-C8 -87°	2.6
3	H13-S1-C2-C3 -42°; C4-C5-C6-C7 -177°; C5-C6-C7-C8 -102°	3.8
4	H13-S1-C2-C3 70°; C4-C5-C6-C7 -67°; C5-C6-C7-C8 -82°	4.1

### S[C@H]1CC[C@@H]1Cc1ccccc1

conformer	shape	ΔE (kJ/mol)
1	H13-S1-C2-C3 -176°; C4-C5-C6-C7 -167°; C5-C6-C7-C8 -76°	0.0
2	H13-S1-C2-C3 -55°; C4-C5-C6-C7 -53°; C5-C6-C7-C8 -90°	0.2
3	H13-S1-C2-C3 -53°; C4-C5-C6-C7 71°; C5-C6-C7-C8 -92°	1.1
4	H13-S1-C2-C3 85°; C4-C5-C6-C7 -56°; C5-C6-C7-C8 -89°	2.9
5	H13-S1-C2-C3 169°; C4-C5-C6-C7 -56°; C5-C6-C7-C8 -90°	4.1

### S[C@H]1CC[C@H]1Oc1ccccc1

conformer	shape	ΔE (kJ/mol)
1	H13-S1-C2-C3 -159°; C4-C5-O6-C7 178°; C5-O6-C7-C8 180°	0.0
2	H13-S1-C2-C3 -65°; C4-C5-O6-C7 -79°; C5-O6-C7-C8 1°	2.1
3	H13-S1-C2-C3 -153°; C4-C5-O6-C7 -73°; C5-O6-C7-C8 177°	4.3
4	H13-S1-C2-C3 68°; C4-C5-O6-C7 -74°; C5-O6-C7-C8 179°	7.3